Conformers, calculated (gas phase, atoms numbered as in the SMILES, hydrogens last, from a machine-learned potential, ±0.1 kcal/mol)

COc1ccc([C@H]2CC[C@H](CC(=O)O)C2=O)cc1

conformer,shape,energy above the lowest (kcal/mol)
1,C1-O2-C3-C4 -180°; C5-C6-C7-C8 -67°; C9-C10-C11-C12 -63°; C10-C11-C12-O13 -6°; C11-C12-O14-H32 178°,0.00
2,C1-O2-C3-C4 179°; C5-C6-C7-C8 179°; C9-C10-C11-C12 -63°; C10-C11-C12-O13 -7°; C11-C12-O14-H32 178°,0.12
3,C1-O2-C3-C4 1°; C5-C6-C7-C8 115°; C9-C10-C11-C12 72°; C10-C11-C12-O13 14°; C11-C12-O14-H32 -178°,0.65
4,C1-O2-C3-C4 -179°; C5-C6-C7-C8 5°; C9-C10-C11-C12 72°; C10-C11-C12-O13 12°; C11-C12-O14-H32 -179°,0.81
5,C1-O2-C3-C4 -1°; C5-C6-C7-C8 -90°; C9-C10-C11-C12 72°; C10-C11-C12-O13 10°; C11-C12-O14-H32 -179°,0.91

COc1ccc([C@H]2CC[C@@H](CC(=O)O)C2=O)cc1

conformer,shape,energy above the lowest (kcal/mol)
1,C1-O2-C3-C4 -179°; C5-C6-C7-C8 -63°; C9-C10-C11-C12 60°; C10-C11-C12-O13 7°; C11-C12-O14-H32 -178°,0.00
2,C1-O2-C3-C4 0°; C5-C6-C7-C8 -64°; C9-C10-C11-C12 60°; C10-C11-C12-O13 7°; C11-C12-O14-H32 -178°,0.06
3,C1-O2-C3-C4 -179°; C5-C6-C7-C8 -66°; C9-C10-C11-C12 -74°; C10-C11-C12-O13 -11°; C11-C12-O14-H32 178°,1.11
4,C1-O2-C3-C4 -180°; C5-C6-C7-C8 1°; C9-C10-C11-C12 -73°; C10-C11-C12-O13 -7°; C11-C12-O14-H32 179°,1.33
5,C1-O2-C3-C4 0°; C5-C6-C7-C8 167°; C9-C10-C11-C12 -158°; C10-C11-C12-O13 121°; C11-C12-O14-H32 2°; hydrogen bond O14-H···O16 1.77 Å,1.52

NCN1C[C@H](C=O)CC1=O

conformer,shape,energy above the lowest (kcal/mol)
1,H11-N1-C2-N3 63°; N1-C2-N3-C4 86°; C4-C5-C6-O7 4°,0.00
2,H11-N1-C2-N3 -80°; N1-C2-N3-C4 -70°; C4-C5-C6-O7 10°,0.37
3,H11-N1-C2-N3 -59°; N1-C2-N3-C4 78°; C4-C5-C6-O7 -1°,0.52
4,H11-N1-C2-N3 58°; N1-C2-N3-C4 -126°; C4-C5-C6-O7 1°,1.14
5,H11-N1-C2-N3 60°; N1-C2-N3-C4 -81°; C4-C5-C6-O7 125°,1.30

C[S@](=O)[C@H](O)[C@H](O)CC(C)(C)C

conformer,shape,energy above the lowest (kcal/mol)
1,C1-S2-C4-O5 74°; S2-C4-O5-H17 33°; S2-C4-C6-O7 -46°; C4-C6-O7-H19 -168°; C4-C6-C8-C9 -159°; hydrogen bond O5-H···O3 1.93 Å,0.00
2,C1-S2-C4-O5 75°; S2-C4-O5-H17 31°; S2-C4-C6-O7 -43°; C4-C6-O7-H19 -82°; C4-C6-C8-C9 -169°; hydrogen bond O5-H···O3 1.92 Å,0.06
3,C1-S2-C4-O5 -147°; S2-C4-O5-H17 -87°; S2-C4-C6-O7 66°; C4-C6-O7-H19 -67°; C4-C6-C8-C9 -164°; hydrogen bond O5-H···O7 2.13 Å; hydrogen bond O7-H···O3 1.93 Å,1.59
4,C1-S2-C4-O5 -61°; S2-C4-O5-H17 -86°; S2-C4-C6-O7 68°; C4-C6-O7-H19 177°; C4-C6-C8-C9 -154°; hydrogen bond O5-H···O7 2.08 Å,2.74

C[S@](=O)[C@@H](O)[C@H](O)CC(C)(C)C

conformer,shape,energy above the lowest (kcal/mol)
1,C1-S2-C4-O5 43°; S2-C4-O5-H17 87°; S2-C4-C6-O7 -77°; C4-C6-O7-H19 61°; C4-C6-C8-C9 -163°; hydrogen bond O5-H···O7 2.06 Å; hydrogen bond O7-H···O3 1.90 Å,0.00
2,C1-S2-C4-O5 44°; S2-C4-O5-H17 87°; S2-C4-C6-O7 -78°; C4-C6-O7-H19 61°; C4-C6-C8-C9 -96°; hydrogen bond O5-H···O7 2.05 Å; hydrogen bond O7-H···O3 1.91 Å,0.26
3,C1-S2-C4-O5 77°; S2-C4-O5-H17 29°; S2-C4-C6-O7 -165°; C4-C6-O7-H19 43°; C4-C6-C8-C9 -175°; hydrogen bond O5-H···O3 1.90 Å; hydrogen bond O7-H···O5 2.16 Å,1.23
4,C1-S2-C4-O5 83°; S2-C4-O5-H17 22°; S2-C4-C6-O7 72°; C4-C6-O7-H19 -170°; C4-C6-C8-C9 -155°; hydrogen bond O5-H···O3 1.85 Å,2.76

C[S@](=O)[C@@H](O)[C@@H](O)CC(C)(C)C

conformer,shape,energy above the lowest (kcal/mol)
1,C1-S2-C4-O5 43°; S2-C4-O5-H17 88°; S2-C4-C6-O7 -75°; C4-C6-O7-H19 61°; C4-C6-C8-C9 159°; hydrogen bond O5-H···O7 2.06 Å; hydrogen bond O7-H···O3 1.93 Å,0.00
2,C1-S2-C4-O5 43°; S2-C4-O5-H17 88°; S2-C4-C6-O7 -75°; C4-C6-O7-H19 61°; C4-C6-C8-C9 168°; hydrogen bond O5-H···O7 2.06 Å; hydrogen bond O7-H···O3 1.93 Å,0.10
3,C1-S2-C4-O5 94°; S2-C4-O5-H17 9°; S2-C4-C6-O7 -56°; C4-C6-O7-H19 -51°; C4-C6-C8-C9 162°; hydrogen bond O5-H···O3 1.76 Å,2.36
4,C1-S2-C4-O5 141°; S2-C4-O5-H17 -31°; S2-C4-C6-O7 58°; C4-C6-O7-H19 -179°; C4-C6-C8-C9 159°; hydrogen bond O5-H···O3 1.93 Å,2.45
5,C1-S2-C4-O5 77°; S2-C4-O5-H17 29°; S2-C4-C6-O7 61°; C4-C6-O7-H19 93°; C4-C6-C8-C9 168°; hydrogen bond O5-H···O3 1.88 Å,3.04